# Computed deprotonation enthalpies (isolated molecules, 298.15 K, ±2 kJ/mol)

## COC1CCCCC1[N+](=O)[O-]

{"ion_formed": "COC1CCCC[C-]1[N+](=O)[O-]", "atom": "C", "deprotonation_enthalpy_kj_per_mol": 1471}

## CS(=O)(=O)C1CCCCC1C(=O)O

{"ion_formed": "CS(=O)(=O)C1CCCCC1C(=O)[O-]", "atom": "O", "deprotonation_enthalpy_kj_per_mol": 1383}
{"ion_formed": "CS(=O)(=O)C1CCCC[C-]1C(=O)O", "atom": "C", "deprotonation_enthalpy_kj_per_mol": 1456}
{"ion_formed": "[CH2-]S(=O)(=O)C1CCCCC1C(=O)O", "atom": "C", "deprotonation_enthalpy_kj_per_mol": 1492}
{"ion_formed": "CS(=O)(=O)[C-]1CCCCC1C(=O)O", "atom": "C", "deprotonation_enthalpy_kj_per_mol": 1493}

## CS(=O)(=O)C1CCCCC1C(N)=O

{"ion_formed": "CS(=O)(=O)C1CCCCC1C([NH-])=O", "atom": "N", "deprotonation_enthalpy_kj_per_mol": 1452}
{"ion_formed": "CS(=O)(=O)C1CCCC[C-]1C(N)=O", "atom": "C", "deprotonation_enthalpy_kj_per_mol": 1502}
{"ion_formed": "[CH2-]S(=O)(=O)C1CCCCC1C(N)=O", "atom": "C", "deprotonation_enthalpy_kj_per_mol": 1504}
{"ion_formed": "CS(=O)(=O)[C-]1CCCCC1C(N)=O", "atom": "C", "deprotonation_enthalpy_kj_per_mol": 1513}

## CS(=O)(=O)C1CCCCC1C1CC1

{"ion_formed": "[CH2-]S(=O)(=O)C1CCCCC1C1CC1", "atom": "C", "deprotonation_enthalpy_kj_per_mol": 1530}
{"ion_formed": "CS(=O)(=O)[C-]1CCCCC1C1CC1", "atom": "C", "deprotonation_enthalpy_kj_per_mol": 1537}